Computed reaction enthalpies from bond strengths (gas phase, 298.15 K, bond dissociation enthalpies in kJ/mol, ±2 kJ/mol):

O=C(OC[N+](=O)[O-])C(O)Cc1ccccc1 + C (methane) -> CC(O)C(=O)OC[N+](=O)[O-] + Cc1ccccc1 (toluene); broken C-C in O=C(OC[N+](=O)[O-])C(O)Cc1ccccc1 268, C-H in C (methane) 438; formed C-C in CC(O)C(=O)OC[N+](=O)[O-] 318, C-H in Cc1ccccc1 (toluene) 375; ΔH 706 - 693 = 13 kJ/mol

O=C(OC[N+](=O)[O-])C(O)S + S (hydrogen sulfide) -> O=C(OCS)C(O)S + O=[NH+][O-]; broken C-N in O=C(OC[N+](=O)[O-])C(O)S 242, S-H in S (hydrogen sulfide) 380; formed C-S in O=C(OCS)C(O)S 313, N-H in O=[NH+][O-] 294; ΔH 622 - 607 = 15 kJ/mol

O=C(OC[N+](=O)[O-])C(O)[N+](=O)[O-] + Br (hydrogen bromide) -> O=C(OCBr)C(O)[N+](=O)[O-] + O=[NH+][O-]; broken C-N in O=C(OC[N+](=O)[O-])C(O)[N+](=O)[O-] 239, Br-H in Br (hydrogen bromide) 365; formed C-Br in O=C(OCBr)C(O)[N+](=O)[O-] 283, N-H in O=[NH+][O-] 294; ΔH 604 - 577 = 27 kJ/mol

O=C(OCc1ccccc1)C(O)C1CC1 + Cl (hydrogen chloride) -> O=C(OCc1ccccc1)C(O)Cl + C1CC1 (cyclopropane); broken C-C in O=C(OCc1ccccc1)C(O)C1CC1 357, Cl-H in Cl (hydrogen chloride) 431; formed C-Cl in O=C(OCc1ccccc1)C(O)Cl 292, C-H in C1CC1 (cyclopropane) 455; ΔH 788 - 747 = 41 kJ/mol